Reaction thermochemistry, computed (isolated molecules, 298.15 K, ±3 kJ/mol)

reaction: ΔH (kJ/mol)
CCc1cc(OC)ccn1 + chlorine, ClCl -> COc1ccnc(CCCl)c1 + hydrogen chloride, Cl: -123
CCc1cc(OC)ccn1 + chlorine, ClCl -> CCc1cc(OCCl)ccn1 + hydrogen chloride, Cl: -123
CCc1cc(OC)ccn1 + chlorine, ClCl -> CCc1nccc(OC)c1Cl + hydrogen chloride, Cl: -113
CCc1cc(OC)ccn1 + chlorine, ClCl -> CCc1cc(OC)cc(Cl)n1 + hydrogen chloride, Cl: -131
CCc1cc(SC)ccn1 + hydrogen peroxide, OO -> CCc1cc(S(C)=O)ccn1 + water, O: -204
CCc1cc(SC)ccn1 + nitric acid, O[N+](=O)[O-] -> CCc1nccc(SC)c1[N+](=O)[O-] + water, O: -95
CCc1cc(SC)ccn1 + chlorine, ClCl -> CSc1ccnc(C(C)Cl)c1 + hydrogen chloride, Cl: -127
CCc1cc(SC)ccn1 + methane, C -> ethane, CC + CSc1ccnc(C)c1: 12
CCc1ccnc(C(=O)O)c1 -> CCc1ccncc1 + carbon dioxide, O=C=O: -9
CCc1ccnc(C(=O)O)c1 + nitric acid, O[N+](=O)[O-] -> CCc1cc(C(=O)O)nc([N+](=O)[O-])c1 + water, O: -114
CCc1ccnc(C(=O)O)c1 + methanol, CO -> CCc1ccnc(C(=O)OC)c1 + water, O: -5